**Calculated deprotonation enthalpies of CCC1CC(C(=O)O)CO1 (isolated molecules, 298.15 K, from a machine-learned potential, ±0.02 eV)**

{"ion_formed": "CCC1CC(C(=O)[O-])CO1", "atom": "O", "deprotonation_enthalpy_ev": 14.781}
{"ion_formed": "CCC1C[C-](C(=O)O)CO1", "atom": "C", "deprotonation_enthalpy_ev": 15.800}